**Acidities (calculated, gas phase, 298.15 K, ±2 kJ/mol)**

CC(CCc1ccccc1)OC(=O)CP(C)C:

| ion formed | atom | deprotonation enthalpy (kJ/mol) |
| --- | --- | --- |
| CC(CCc1ccccc1)OC(=O)[CH-]P(C)C | C | 1496 |

CC(=O)C1CCCC1C(=O)O:

| ion formed | atom | deprotonation enthalpy (kJ/mol) |
| --- | --- | --- |
| CC(=O)C1CCCC1C(=O)[O-] | O | 1408 |
| CC(=O)C1CCC[C-]1C(=O)O | C | 1496 |

OCn1cncn1:

| ion formed | atom | deprotonation enthalpy (kJ/mol) |
| --- | --- | --- |
| [O-]Cn1cncn1 | O | 1469 |

C=Cc1ccc2c(Cc3ccccc3)c[nH]c2c1:

| ion formed | atom | deprotonation enthalpy (kJ/mol) |
| --- | --- | --- |
| C=Cc1ccc2c(Cc3ccccc3)c[n-]c2c1 | N | 1438 |

COC(=O)CC(=O)OC(=O)CN:

| ion formed | atom | deprotonation enthalpy (kJ/mol) |
| --- | --- | --- |
| COC(=O)[CH-]C(=O)OC(=O)CN | C | 1384 |
| COC(=O)CC(=O)OC(=O)[CH-]N | C | 1461 |
| COC(=O)CC(=O)OC(=O)C[NH-] | N | 1589 |

CN(C)c1ccc2nc(S(C)(=O)=O)[nH]c2c1:

| ion formed | atom | deprotonation enthalpy (kJ/mol) |
| --- | --- | --- |
| CN(C)c1ccc2nc(S(C)(=O)=O)[n-]c2c1 | N | 1382 |
| [CH2-]S(=O)(=O)c1nc2ccc(N(C)C)cc2[nH]1 | C | 1490 |